Bond lengths and angles, computed (isolated molecules, atoms numbered as in the SMILES, hydrogens last)

**FC(F)(F)O[C@]1(C(F)(F)C(F)(F)F)CS1**

| bond | length (Å) |
| --- | --- |
| F1-C2 | 1.329 |
| C2-F3 | 1.319 |
| C2-F4 | 1.328 |
| C2-O5 | 1.357 |
| O5-C6 | 1.407 |
| C6-C7 | 1.524 |
| C7-F8 | 1.343 |
| C7-F9 | 1.348 |
| C7-C10 | 1.543 |
| C10-F11 | 1.327 |
| C10-F12 | 1.325 |
| C10-F13 | 1.325 |
| C6-C14 | 1.483 |
| C14-S15 | 1.812 |
| S15-C6 | 1.777 |
| C14-H16 | 1.080 |
| C14-H17 | 1.080 |

| angle | value (degrees) |
| --- | --- |
| F1-C2-F3 | 108.2 |
| F1-C2-F4 | 107.8 |
| F1-C2-O5 | 111.9 |
| F3-C2-F4 | 108.9 |
| F3-C2-O5 | 107.0 |
| F4-C2-O5 | 112.9 |
| C2-O5-C6 | 120.3 |
| O5-C6-C7 | 109.3 |
| O5-C6-C14 | 116.6 |
| O5-C6-S15 | 122.7 |
| C7-C6-C14 | 116.8 |
| C7-C6-S15 | 118.9 |
| C14-C6-S15 | 66.8 |
| C6-C7-F8 | 109.6 |

**CC(=O)NC/C=C/CCO**

| bond | length (Å) |
| --- | --- |
| C1-C2 | 1.507 |
| C2=O3 | 1.224 |
| C2-N4 | 1.355 |
| N4-C5 | 1.459 |
| C5-C6 | 1.498 |
| C6=C7 | 1.331 |
| C7-C8 | 1.491 |
| C8-C9 | 1.532 |
| C9-O10 | 1.411 |
| C1-H11 | 1.088 |
| C1-H12 | 1.088 |
| C1-H13 | 1.087 |
| N4-H14 | 1.003 |
| C5-H15 | 1.089 |
| C5-H16 | 1.089 |
| C6-H17 | 1.085 |
| C7-H18 | 1.087 |
| C8-H19 | 1.093 |
| C8-H20 | 1.090 |
| C9-H21 | 1.089 |
| C9-H22 | 1.095 |
| O10-H23 | 0.966 |

| angle | value (degrees) |
| --- | --- |
| C1-C2-O3 | 121.7 |
| C1-C2-N4 | 116.1 |
| O3-C2-N4 | 122.1 |
| C2-N4-C5 | 121.7 |
| N4-C5-C6 | 111.0 |
| C5-C6-C7 | 122.6 |
| C6-C7-C8 | 124.6 |
| C7-C8-C9 | 108.9 |
| C8-C9-O10 | 112.6 |

**CC(=O)NC/C=C\CCO**

| bond | length (Å) |
| --- | --- |
| C1-C2 | 1.507 |
| C2=O3 | 1.223 |
| C2-N4 | 1.352 |
| N4-C5 | 1.457 |
| C5-C6 | 1.503 |
| C6=C7 | 1.334 |
| C7-C8 | 1.501 |
| C8-C9 | 1.529 |
| C9-O10 | 1.408 |
| C1-H11 | 1.088 |
| C1-H12 | 1.088 |
| C1-H13 | 1.087 |
| N4-H14 | 1.002 |
| C5-H15 | 1.091 |
| C5-H16 | 1.088 |
| C6-H17 | 1.084 |
| C7-H18 | 1.084 |
| C8-H19 | 1.092 |
| C8-H20 | 1.090 |
| C9-H21 | 1.095 |
| C9-H22 | 1.090 |
| O10-H23 | 0.969 |

| angle | value (degrees) |
| --- | --- |
| C1-C2-O3 | 121.4 |
| C1-C2-N4 | 116.2 |
| O3-C2-N4 | 122.4 |
| C2-N4-C5 | 122.2 |
| N4-C5-C6 | 111.6 |
| C5-C6-C7 | 125.8 |
| C6-C7-C8 | 126.9 |
| C7-C8-C9 | 112.6 |
| C8-C9-O10 | 112.6 |

**OC(O)(Cl)CCF**

| bond | length (Å) |
| --- | --- |
| O1-C2 | 1.372 |
| C2-O3 | 1.363 |
| C2-Cl4 | 1.857 |
| C2-C5 | 1.518 |
| C5-C6 | 1.507 |
| C6-F7 | 1.402 |
| O1-H8 | 0.964 |
| O3-H9 | 0.963 |
| C5-H10 | 1.089 |
| C5-H11 | 1.090 |
| C6-H12 | 1.087 |
| C6-H13 | 1.086 |

| angle | value (degrees) |
| --- | --- |
| O1-C2-O3 | 108.9 |
| O1-C2-Cl4 | 108.2 |
| O1-C2-C5 | 114.5 |
| O3-C2-Cl4 | 108.6 |
| O3-C2-C5 | 108.3 |
| Cl4-C2-C5 | 108.2 |
| C2-C5-C6 | 114.8 |
| C5-C6-F7 | 109.9 |

**CC(C)(C)N1CNc2cccc(NC(=O)[C@H]3CCOCS3)c21**

| bond | length (Å) |
| --- | --- |
| C1-C2 | 1.524 |
| C2-C3 | 1.526 |
| C2-C4 | 1.533 |
| C2-N5 | 1.503 |
| N5-C6 | 1.479 |
| C6-N7 | 1.474 |
| N7-C8 | 1.417 |
| C8:C9 | 1.384 |
| C9:C10 | 1.394 |
| C10:C11 | 1.392 |
| C11:C12 | 1.400 |
| C12-N13 | 1.401 |
| N13-C14 | 1.358 |
| C14=O15 | 1.218 |
| C14-C16 | 1.524 |
| C16-C17 | 1.531 |
| C17-C18 | 1.517 |
| C18-O19 | 1.420 |
| O19-C20 | 1.394 |
| C20-S21 | 1.816 |
| C12:C22 | 1.395 |
| C22-N5 | 1.437 |
| C22:C8 | 1.393 |
| S21-C16 | 1.819 |
| C1-H23 | 1.089 |
| C1-H24 | 1.089 |
| C1-H25 | 1.090 |
| C3-H26 | 1.089 |
| C3-H27 | 1.089 |
| C3-H28 | 1.090 |
| C4-H29 | 1.090 |
| C4-H30 | 1.091 |
| C4-H31 | 1.090 |
| C6-H32 | 1.084 |
| C6-H33 | 1.089 |
| N7-H34 | 1.011 |
| C9-H35 | 1.080 |
| C10-H36 | 1.081 |
| C11-H37 | 1.076 |
| N13-H38 | 1.010 |
| C16-H39 | 1.091 |
| C17-H40 | 1.092 |
| C17-H41 | 1.091 |
| C18-H42 | 1.087 |
| C18-H43 | 1.097 |
| C20-H44 | 1.095 |
| C20-H45 | 1.086 |

| angle | value (degrees) |
| --- | --- |
| C1-C2-C3 | 107.6 |
| C1-C2-C4 | 108.3 |
| C1-C2-N5 | 110.2 |
| C3-C2-C4 | 110.2 |
| C3-C2-N5 | 107.5 |
| C4-C2-N5 | 113.0 |
| C2-N5-C6 | 113.0 |
| C2-N5-C22 | 115.5 |
| C6-N5-C22 | 100.1 |
| N5-C6-N7 | 108.6 |
| C6-N7-C8 | 103.0 |
| N7-C8-C9 | 128.5 |
| N7-C8-C22 | 109.7 |
| C9-C8-C22 | 121.6 |

**C1CCC[C@H]2[C@H](CC1)[C@H]1CCCCN[C@H]21**

| bond | length (Å) |
| --- | --- |
| C1-C2 | 1.541 |
| C2-C3 | 1.530 |
| C3-C4 | 1.523 |
| C4-C5 | 1.513 |
| C5-C6 | 1.557 |
| C6-C7 | 1.513 |
| C7-C8 | 1.524 |
| C6-C9 | 1.545 |
| C9-C10 | 1.518 |
| C10-C11 | 1.536 |
| C11-C12 | 1.536 |
| C12-C13 | 1.539 |
| C13-N14 | 1.460 |
| N14-C15 | 1.442 |
| C8-C1 | 1.531 |
| C15-C9 | 1.537 |
| C15-C5 | 1.537 |
| C1-H16 | 1.094 |
| C1-H17 | 1.091 |
| C2-H18 | 1.094 |
| C2-H19 | 1.091 |
| C3-H20 | 1.092 |
| C3-H21 | 1.094 |
| C4-H22 | 1.094 |
| C4-H23 | 1.096 |
| C5-H24 | 1.097 |
| C6-H25 | 1.096 |
| C7-H26 | 1.095 |
| C7-H27 | 1.096 |
| C8-H28 | 1.094 |
| C8-H29 | 1.092 |
| C9-H30 | 1.096 |
| C10-H31 | 1.093 |
| C10-H32 | 1.092 |
| C11-H33 | 1.091 |
| C11-H34 | 1.093 |
| C12-H35 | 1.094 |
| C12-H36 | 1.093 |
| C13-H37 | 1.094 |
| C13-H38 | 1.091 |
| N14-H39 | 1.014 |
| C15-H40 | 1.096 |

| angle | value (degrees) |
| --- | --- |
| C2-C1-C8 | 116.7 |
| C1-C2-C3 | 116.6 |
| C2-C3-C4 | 115.7 |
| C3-C4-C5 | 116.4 |
| C4-C5-C6 | 122.0 |
| C4-C5-C15 | 116.5 |
| C6-C5-C15 | 87.5 |
| C5-C6-C7 | 121.2 |
| C5-C6-C9 | 87.8 |
| C7-C6-C9 | 116.6 |
| C6-C7-C8 | 116.6 |
| C7-C8-C1 | 115.8 |
| C6-C9-C10 | 123.3 |
| C6-C9-C15 | 87.9 |